Calculated deprotonation enthalpies (gas phase, 298.15 K, ±0.5 kcal/mol)

CC(=O)CC(O)CCl:

| ion formed | atom | deprotonation enthalpy (kcal/mol) |
| --- | --- | --- |
| [CH2-]C(=O)CC(O)CCl | C | 350.8 |
| CC(=O)[CH-]C(O)CCl | C | 351.1 |
| CC(=O)CC([O-])CCl | O | 356.3 |

CC(=O)CC(O)CF:

| ion formed | atom | deprotonation enthalpy (kcal/mol) |
| --- | --- | --- |
| CC(=O)[CH-]C(O)CF | C | 351.6 |
| [CH2-]C(=O)CC(O)CF | C | 352.6 |
| CC(=O)CC([O-])CF | O | 359.5 |

CC(=O)CC(O)CS:

| ion formed | atom | deprotonation enthalpy (kcal/mol) |
| --- | --- | --- |
| CC(=O)CC(O)C[S-] | S | 339.9 |
| CC(=O)[CH-]C(O)CS | C | 350.6 |
| [CH2-]C(=O)CC(O)CS | C | 351.3 |

CC(=O)CC(O)S(C)(=O)=O:

| ion formed | atom | deprotonation enthalpy (kcal/mol) |
| --- | --- | --- |
| CC(=O)[CH-]C(O)S(C)(=O)=O | C | 339.0 |
| CC(=O)CC([O-])S(C)(=O)=O | O | 341.9 |
| [CH2-]C(=O)CC(O)S(C)(=O)=O | C | 345.2 |
| [CH2-]S(=O)(=O)C(O)CC(C)=O | C | 358.4 |
| CC(=O)C[C-](O)S(C)(=O)=O | C | 365.4 |

CC(=O)CC(O)[SiH3]:

| ion formed | atom | deprotonation enthalpy (kcal/mol) |
| --- | --- | --- |
| CC(=O)[CH-]C(O)[SiH3] | C | 352.4 |
| [CH2-]C(=O)CC(O)[SiH3] | C | 353.6 |
| CC(=O)CC([O-])[SiH3] | O | 358.6 |

CC(=O)CC(O)c1ccc(C)cc1:

| ion formed | atom | deprotonation enthalpy (kcal/mol) |
| --- | --- | --- |
| [CH2-]C(=O)CC(O)c1ccc(C)cc1 | C | 353.0 |
| CC(=O)[CH-]C(O)c1ccc(C)cc1 | C | 354.0 |
| CC(=O)CC([O-])c1ccc(C)cc1 | O | 359.5 |